# Computed geometry and vibrations (isolated molecules, Å, at the energy minimum)

## CP(C)C/C(O)=C/CC(=O)O, C7H13O3P

Vibrational wavenumbers, cm⁻¹: 32, 39, 60, 92, 151, 178, 200, 218, 227, 248, 265, 294, 328, 387, 431, 542, 584, 643, 659, 678, 685, 722, 732, 764, 776, 794, 835, 849, 913, 919, 929, 969, 992, 1065, 1161, 1175, 1206, 1246, 1259, 1313, 1315, 1332, 1370, 1414, 1439, 1456, 1462, 1469, 1478, 1480, 1486, 1708, 1779, 3024, 3032, 3048, 3056, 3112, 3113, 3117, 3120, 3134, 3145, 3210, 3613, 3756
Zero-point energy: 5.345 eV
Entropy at 298.15 K (vibrations below 60 cm^-1 counted as 60): 474.8 J/(mol K)
Rotational constants (GHz): 1.523, 0.540, 0.522

24
CP(C)C/C(O)=C/CC(=O)O C7H13O3P
C 2.04 1.24 -0.88
P 1.78 1.68 0.89
C 2.01 0.02 1.63
C -0.07 1.86 0.92
C -0.87 0.65 0.56
O -1.07 -0.15 1.64
C -1.33 0.39 -0.67
C -2.20 -0.80 -1.00
C -1.42 -2.07 -0.86
O -1.07 -2.54 0.21
O -1.11 -2.66 -2.02
H 1.40 0.40 -1.19
H 3.08 0.96 -1.01
H 1.83 2.10 -1.51
H 3.08 -0.22 1.61
H 1.68 0.03 2.67
H 1.46 -0.76 1.10
H -0.34 2.18 1.92
H -0.30 2.68 0.24
H -1.24 -1.06 1.34
H -1.10 1.09 -1.46
H -2.59 -0.72 -2.01
H -3.04 -0.86 -0.30
H -0.59 -3.44 -1.81

## O=C1[C@H](Cl)CC[C@H]1[C@@H]1CO1, C7H9ClO2

Vibrational wavenumbers, cm⁻¹: 44, 92, 141, 162, 199, 275, 343, 411, 441, 470, 615, 634, 694, 747, 793, 847, 853, 900, 914, 947, 1010, 1020, 1061, 1097, 1111, 1152, 1168, 1177, 1186, 1206, 1246, 1262, 1286, 1302, 1333, 1353, 1360, 1429, 1485, 1504, 1532, 1808, 3068, 3069, 3085, 3118, 3123, 3130, 3138, 3150, 3231
Zero-point energy: 4.136 eV
Entropy at 298.15 K (vibrations below 60 cm^-1 counted as 60): 397.2 J/(mol K)
Rotational constants (GHz): 2.333, 0.831, 0.720

19
O=C1[C@H](Cl)CC[C@H]1[C@@H]1CO1 C7H9ClO2
O 1.25 1.06 -1.65
C 0.47 0.31 -1.12
C 0.40 -1.20 -1.36
Cl -0.45 -1.42 -2.92
C -0.45 -1.71 -0.21
C -1.44 -0.57 0.05
C -0.60 0.70 -0.10
C 0.05 1.09 1.20
C 1.36 1.73 1.31
O 1.21 0.32 1.57
H 1.39 -1.64 -1.46
H 0.20 -1.84 0.66
H -0.92 -2.66 -0.44
H -1.91 -0.64 1.03
H -2.23 -0.59 -0.70
H -1.17 1.55 -0.48
H -0.65 1.23 2.02
H 1.91 1.96 0.41
H 1.57 2.32 2.19

## NS(=O)(=O)[C@H]1CCC[C@H](SCc2ncncn2)[C@@H]1/C=N/O, C11H17N5O3S2

Vibrational wavenumbers, cm⁻¹: 28, 35, 66, 73, 78, 102, 109, 116, 134, 150, 170, 200, 229, 234, 260, 277, 289, 332, 339, 340, 354, 369, 382, 403, 412, 417, 477, 516, 520, 547, 565, 612, 641, 692, 704, 707, 721, 738, 811, 839, 843, 872, 878, 892, 900, 912, 933, 957, 977, 985, 1002, 1012, 1041, 1045, 1066, 1094, 1101, 1119, 1124, 1160, 1163, 1178, 1186, 1193, 1218, 1252, 1260, 1273, 1282, 1299, 1306, 1315, 1334, 1341, 1352, 1375, 1382, 1390, 1398, 1403, 1428, 1438, 1454, 1480, 1492, 1497, 1507, 1584, 1591, 1612, 1699, 3025, 3049, 3054, 3058, 3082, 3085, 3091, 3096, 3100, 3112, 3127, 3148, 3194, 3196, 3432, 3627, 3842
Zero-point energy: 8.177 eV
Entropy at 298.15 K (vibrations below 60 cm^-1 counted as 60): 608.3 J/(mol K)
Rotational constants (GHz): 0.371, 0.227, 0.173

38
NS(=O)(=O)[C@H]1CCC[C@H](SCc2ncncn2)[C@@H]1/C=N/O C11H17N5O3S2
N 0.21 -2.75 0.16
S -0.50 -2.07 -1.15
O -0.52 -3.07 -2.18
O -1.72 -1.44 -0.75
C 0.68 -0.82 -1.63
C 0.14 0.01 -2.80
C -0.82 1.12 -2.38
C -0.27 1.97 -1.24
C 0.07 1.06 -0.06
S 0.50 2.08 1.38
C 0.52 0.83 2.70
C -0.84 0.24 2.89
N -1.11 -0.92 2.29
C -2.37 -1.34 2.41
N -3.33 -0.73 3.09
C -2.94 0.40 3.68
N -1.73 0.94 3.60
C 1.15 0.04 -0.45
C 2.46 0.72 -0.75
N 3.15 0.38 -1.76
O 4.34 1.12 -1.81
H -0.15 -2.37 1.03
H 0.21 -3.76 0.09
H 1.53 -1.42 -1.97
H 1.01 0.45 -3.28
H -0.33 -0.65 -3.52
H -1.02 1.76 -3.24
H -1.77 0.69 -2.07
H -1.00 2.72 -0.93
H 0.63 2.51 -1.56
H -0.83 0.51 0.21
H 1.24 0.05 2.49
H 0.81 1.38 3.60
H -2.63 -2.26 1.90
H -3.68 0.93 4.26
H 1.33 -0.61 0.41
H 2.81 1.49 -0.07
H 4.77 0.78 -2.60

## NS(=O)(=O)[C@H]1CCC[C@@H](SCc2ncncn2)[C@H]1/C=N/O, C11H17N5O3S2

Vibrational wavenumbers, cm⁻¹: 25, 31, 41, 64, 68, 80, 94, 109, 137, 148, 169, 180, 222, 231, 251, 263, 279, 306, 328, 334, 349, 355, 381, 392, 402, 408, 476, 515, 520, 530, 564, 602, 616, 643, 652, 703, 726, 765, 803, 843, 862, 876, 878, 901, 906, 934, 936, 962, 976, 981, 1008, 1010, 1029, 1045, 1057, 1098, 1107, 1117, 1143, 1146, 1174, 1181, 1189, 1194, 1211, 1255, 1264, 1274, 1281, 1284, 1305, 1330, 1334, 1336, 1346, 1367, 1382, 1387, 1393, 1403, 1424, 1455, 1460, 1483, 1496, 1498, 1511, 1581, 1587, 1609, 1695, 3030, 3035, 3047, 3051, 3060, 3080, 3087, 3092, 3102, 3106, 3140, 3149, 3188, 3193, 3509, 3636, 3844
Zero-point energy: 8.159 eV
Entropy at 298.15 K (vibrations below 60 cm^-1 counted as 60): 620.4 J/(mol K)
Rotational constants (GHz): 0.391, 0.176, 0.165

38
NS(=O)(=O)[C@H]1CCC[C@@H](SCc2ncncn2)[C@H]1/C=N/O C11H17N5O3S2
N -1.49 2.86 0.10
S -2.20 1.96 1.27
O -3.47 1.48 0.83
O -2.09 2.72 2.48
C -1.11 0.55 1.39
C -1.76 -0.49 2.29
C -0.82 -1.68 2.48
C -0.42 -2.27 1.14
C 0.22 -1.21 0.25
S 0.70 -2.05 -1.29
C 1.37 -0.69 -2.29
C 2.62 -0.14 -1.69
N 2.49 0.81 -0.76
C 3.64 1.24 -0.25
N 4.86 0.81 -0.57
C 4.86 -0.14 -1.50
N 3.78 -0.66 -2.10
C -0.69 0.01 0.01
C -1.84 -0.32 -0.89
N -2.00 0.40 -1.93
O -3.11 -0.03 -2.67
H -1.85 2.65 -0.82
H -1.52 3.84 0.34
H -0.21 0.95 1.87
H -2.00 -0.04 3.25
H -2.70 -0.82 1.84
H 0.08 -1.35 3.02
H -1.30 -2.43 3.10
H -1.31 -2.68 0.64
H 0.28 -3.10 1.27
H 1.13 -0.85 0.74
H 0.61 0.08 -2.41
H 1.60 -1.15 -3.25
H 3.58 2.02 0.51
H 5.82 -0.53 -1.81
H -0.10 0.78 -0.48
H -2.53 -1.13 -0.68
H -3.12 0.57 -3.42

## C[C@H](Oc1nncc(Cl)n1)N(C)[C@]1(Br)CNc2occ(N(C)C)c21, C14H18BrClN6O2

Vibrational wavenumbers, cm⁻¹: 5, 19, 47, 65, 71, 77, 103, 112, 130, 142, 157, 162, 167, 182, 193, 210, 216, 236, 262, 276, 279, 290, 294, 310, 342, 355, 368, 388, 426, 446, 458, 462, 508, 526, 560, 568, 595, 610, 626, 648, 672, 690, 698, 704, 750, 755, 804, 808, 851, 893, 896, 940, 986, 989, 1015, 1025, 1046, 1063, 1077, 1079, 1082, 1102, 1109, 1123, 1125, 1145, 1162, 1177, 1187, 1194, 1220, 1247, 1252, 1267, 1289, 1313, 1326, 1361, 1374, 1385, 1407, 1409, 1433, 1441, 1444, 1464, 1472, 1478, 1491, 1492, 1496, 1502, 1506, 1508, 1511, 1522, 1527, 1549, 1554, 1577, 1609, 1662, 2961, 2980, 3036, 3042, 3061, 3086, 3089, 3110, 3116, 3135, 3140, 3143, 3152, 3156, 3168, 3227, 3306, 3574
Zero-point energy: 8.903 eV
Entropy at 298.15 K (vibrations below 60 cm^-1 counted as 60): 672.4 J/(mol K)
Rotational constants (GHz): 0.306, 0.129, 0.114

42
C[C@H](Oc1nncc(Cl)n1)N(C)[C@]1(Br)CNc2occ(N(C)C)c21 C14H18BrClN6O2
C 1.81 0.94 -1.93
C 1.15 0.62 -0.60
O 0.96 1.85 0.16
C -0.03 2.66 -0.16
N -0.80 2.37 -1.21
N -1.83 3.19 -1.47
C -2.02 4.25 -0.71
C -1.14 4.51 0.36
Cl -1.39 5.92 1.32
N -0.15 3.73 0.65
N 1.95 -0.25 0.20
C 3.16 0.34 0.77
C 1.34 -1.22 1.00
Br 0.72 -0.39 2.86
C 2.33 -2.36 1.40
N 1.51 -3.58 1.53
C 0.40 -3.28 0.78
O -0.59 -4.10 0.43
C -1.56 -3.26 -0.11
C -1.15 -1.96 -0.09
N -1.86 -0.84 -0.54
C -3.02 -1.17 -1.35
C -2.22 0.07 0.55
C 0.18 -1.98 0.48
H 1.98 0.02 -2.47
H 1.16 1.58 -2.51
H 2.76 1.45 -1.78
H 0.18 0.17 -0.77
H -2.85 4.89 -0.94
H 3.89 -0.44 0.98
H 2.94 0.89 1.68
H 3.61 1.02 0.04
H 3.04 -2.46 0.58
H 2.85 -2.15 2.33
H 2.00 -4.44 1.29
H -2.43 -3.75 -0.51
H -3.44 -0.25 -1.74
H -3.79 -1.69 -0.77
H -2.71 -1.80 -2.18
H -1.34 0.34 1.13
H -2.94 -0.40 1.23
H -2.66 0.97 0.12

## N#Cc1ccc(/C=C/CCCO)cc1, C12H13NO

Vibrational wavenumbers, cm⁻¹: 23, 33, 48, 87, 97, 131, 163, 206, 254, 262, 298, 303, 384, 407, 419, 469, 503, 533, 552, 567, 656, 731, 732, 789, 830, 848, 855, 862, 890, 939, 974, 989, 994, 1027, 1038, 1062, 1102, 1124, 1131, 1185, 1197, 1225, 1236, 1240, 1268, 1306, 1318, 1332, 1333, 1351, 1381, 1392, 1442, 1460, 1480, 1492, 1526, 1546, 1603, 1656, 1704, 2278, 3013, 3035, 3043, 3054, 3089, 3106, 3134, 3147, 3183, 3194, 3208, 3210, 3860
Zero-point energy: 6.047 eV
Entropy at 298.15 K (vibrations below 60 cm^-1 counted as 60): 491.2 J/(mol K)
Rotational constants (GHz): 2.008, 0.244, 0.233

27
N#Cc1ccc(/C=C/CCCO)cc1 C12H13NO
N 5.15 -3.07 -2.50
C 4.27 -2.59 -1.92
C 3.17 -2.00 -1.22
C 2.03 -2.75 -0.94
C 0.97 -2.16 -0.26
C 1.02 -0.82 0.15
C -0.14 -0.25 0.84
C -0.37 1.05 1.05
C -1.60 1.57 1.72
C -2.49 2.38 0.76
C -3.00 1.55 -0.39
O -3.75 0.46 0.15
C 2.18 -0.09 -0.13
C 3.25 -0.66 -0.80
H 1.97 -3.78 -1.26
H 0.08 -2.74 -0.05
H -0.88 -0.96 1.17
H 0.34 1.79 0.69
H -2.17 0.74 2.13
H -1.31 2.22 2.55
H -3.34 2.78 1.31
H -1.93 3.23 0.36
H -3.63 2.16 -1.04
H -2.16 1.17 -0.99
H -4.07 -0.07 -0.58
H 2.27 0.94 0.21
H 4.14 -0.09 -1.01